Reaction energies (calculated, isolated molecules, 298.15 K, ±3 kJ/mol)

reaction                                                                                                                      reaction enthalpy (kJ/mol)  ΔG (kJ/mol)
O=CCC(=O)S(=O)(=O)CCl + hydrogen chloride, Cl -> CS(=O)(=O)C(=O)CC=O + chlorine, ClCl                                         87.6                        84.9
CN=CCC(=O)S(C)(=O)=O + water, O -> CS(=O)(=O)C(=O)CC=O + methylamine, CN                                                      29.7                        21.4
CS(=O)(=O)C(=O)Cc1ccc(C(F)(F)F)c(Cl)c1 + hydrogen chloride, Cl -> CS(=O)(=O)C(=O)Cc1ccc(C(F)(F)F)cc1 + chlorine, ClCl         108.1                       104.3
CS(=O)(=O)C(=O)Cc1ccc(C(F)(F)F)cc1[N+](=O)[O-] + water, O -> CS(=O)(=O)C(=O)Cc1ccc(C(F)(F)F)cc1 + nitric acid, O[N+](=O)[O-]  111.4                       101.1
CS(=O)(=O)C(Cl)C(=O)Br + hydrogen chloride, Cl -> CS(=O)(=O)CC(=O)Br + chlorine, ClCl                                         91.2                        88.3
CC(=O)Br + dimethyl sulfone, CS(C)(=O)=O -> CS(=O)(=O)CC(=O)Br + methane, C                                                   16.7                        25.3
CS(=O)(=O)CC(O)C(=O)O -> CS(=O)(=O)CC(=O)C(=O)O + hydrogen, [H][H]                                                            98.8                        59.3
COC(O)(CS(C)(=O)=O)C(=O)O -> CS(=O)(=O)CC(=O)C(=O)O + methanol, CO                                                            70.7                        12.6